Effects of one substituent (computed, isolated molecules, 298.15 K, machine-learned potential, ±2 kJ/mol)

Bond dissociation enthalpy

substituent: molecule, product, bond dissociation enthalpy (kJ/mol)
amino: Nc1cccc(S(=O)(=O)NCF)c1, [NH]S(=O)(=O)c1cccc(N)c1 + [CH2]F, 397.9
acetamido: CC(=O)Nc1cccc(S(=O)(=O)NCF)c1, CC(=O)Nc1cccc(S([NH])(=O)=O)c1 + [CH2]F, 398.7
hydroxymethyl: O=S(=O)(NCF)c1cccc(CO)c1, [NH]S(=O)(=O)c1cccc(CO)c1 + [CH2]F, 399.1
carboxy: O=C(O)c1cccc(S(=O)(=O)NCF)c1, [NH]S(=O)(=O)c1cccc(C(=O)O)c1 + [CH2]F, 399.2
chloro: O=S(=O)(NCF)c1cccc(Cl)c1, [NH]S(=O)(=O)c1cccc(Cl)c1 + [CH2]F, 399.3
aminomethyl: NCc1cccc(S(=O)(=O)NCF)c1, [NH]S(=O)(=O)c1cccc(CN)c1 + [CH2]F, 400.1
cyano: N#Cc1cccc(S(=O)(=O)NCF)c1, N#Cc1cccc(S([NH])(=O)=O)c1 + [CH2]F, 400.5
formyl: O=Cc1cccc(S(=O)(=O)NCF)c1, [NH]S(=O)(=O)c1cccc(C=O)c1 + [CH2]F, 410.7

Deprotonation enthalpy

substituent: molecule, product, deprotonation enthalpy (kJ/mol)
methylsulfonyl: CC(=O)ONCS(C)(=O)=O, CC(=O)O[N-]CS(C)(=O)=O, 1458.9
4-cyanophenyl: CC(=O)ONCc1ccc(C#N)cc1, CC(=O)O[N-]Cc1ccc(C#N)cc1, 1500.1
acetamido: CC(=O)NCNOC(C)=O, CC(=O)NC[N-]OC(C)=O, 1507.6
methoxy: COCNOC(C)=O, COC[N-]OC(C)=O, 1518.6
hydroxymethyl: CC(=O)ONCCO, CC(=O)O[N-]CCO, 1519.3
dimethylamino: CC(=O)ONCN(C)C, CC(=O)O[N-]CN(C)C, 1531.0
ethynyl: C#CCNOC(C)=O, C#CC[N-]OC(C)=O, 1534.4
tert-butyl: CC(=O)ONCC(C)(C)C, CC(=O)O[N-]CC(C)(C)C, 1544.8

Proton affinity

substituent: molecule, product, proton affinity (kJ/mol)
nitro: CC(C)C1CC(=O)N([N+](=O)[O-])C1, CC(C)C1CC(=[OH+])N([N+](=O)[O-])C1, 855.6
hydroxy: CC(C)C1CC(=O)N(O)C1, CC(C)C1CC(=[OH+])N(O)C1, 891.8
carbamoyl: CC(C)C1CC(=O)N(C(N)=O)C1, CC(C)C1CC(=[OH+])N(C(N)=O)C1, 892.5
vinyl: C=CN1CC(C(C)C)CC1=O, C=CN1CC(C(C)C)CC1=[OH+], 900.8
acetoxy: CC(=O)ON1CC(C(C)C)CC1=O, CC(=O)ON1CC(C(C)C)CC1=[OH+], 901.6
H: CC(C)C1CNC(=O)C1, CC(C)C1CNC(=[OH+])C1, 901.8
methylthio: CSN1CC(C(C)C)CC1=O, CSN1CC(C(C)C)CC1=[OH+], 915.1
amino: CC(C)C1CC(=O)N(N)C1, CC(C)C1CC(=[OH+])N(N)C1, 919.9